Electron affinities of radicals (computed, isolated molecules, 298.15 K, ±0.5 kcal/mol)

radical: anion | electron affinity (kcal/mol)
[C]#CCC1C2C(Cl)C12: [C-]#CCC1C2C(Cl)C12 | 75.4